Conformers (calculated, gas phase, atoms numbered as in the SMILES, hydrogens last, ±0.4 kJ/mol)

C=C[C@@H](OC/C=C\O)c1ccc(N)cc1:

| conformer | shape | relative energy (kJ/mol) |
| --- | --- | --- |
| 1 | C1-C2-C3-O4 -132°; C2-C3-O4-C5 -166°; C3-O4-C5-C6 -172°; O4-C5-C6-C7 7°; C6-C7-O8-H24 -2°; hydrogen bond O8-H···O4 1.83 Å | 0.0 |
| 2 | C1-C2-C3-O4 -12°; C2-C3-O4-C5 -80°; C3-O4-C5-C6 -76°; O4-C5-C6-C7 -32°; C6-C7-O8-H24 8°; hydrogen bond O8-H···O4 1.91 Å | 1.3 |
| 3 | C1-C2-C3-O4 120°; C2-C3-O4-C5 -73°; C3-O4-C5-C6 -180°; O4-C5-C6-C7 -10°; C6-C7-O8-H24 1°; hydrogen bond O8-H···O4 1.84 Å | 3.3 |
| 4 | C1-C2-C3-O4 -9°; C2-C3-O4-C5 -78°; C3-O4-C5-C6 162°; O4-C5-C6-C7 -1°; C6-C7-O8-H24 1°; hydrogen bond O8-H···O4 1.82 Å | 3.7 |
| 5 | C1-C2-C3-O4 110°; C2-C3-O4-C5 59°; C3-O4-C5-C6 156°; O4-C5-C6-C7 -4°; C6-C7-O8-H24 3°; hydrogen bond O8-H···O4 1.82 Å | 10.0 |

C=C[C@@H](OC/C=C\O)c1ccco1:

| conformer | shape | relative energy (kJ/mol) |
| --- | --- | --- |
| 1 | C1-C2-C3-O4 112°; C2-C3-O4-C5 -174°; C3-O4-C5-C6 69°; O4-C5-C6-C7 31°; C6-C7-O8-H22 -5°; hydrogen bond O8-H···O4 1.91 Å | 0.0 |
| 2 | C1-C2-C3-O4 -122°; C2-C3-O4-C5 -161°; C3-O4-C5-C6 -173°; O4-C5-C6-C7 9°; C6-C7-O8-H22 -3°; hydrogen bond O8-H···O4 1.85 Å | 4.4 |
| 3 | C1-C2-C3-O4 -2°; C2-C3-O4-C5 -166°; C3-O4-C5-C6 69°; O4-C5-C6-C7 -107°; C6-C7-O8-H22 13° | 5.0 |
| 4 | C1-C2-C3-O4 -13°; C2-C3-O4-C5 -78°; C3-O4-C5-C6 -72°; O4-C5-C6-C7 -32°; C6-C7-O8-H22 6°; hydrogen bond O8-H···O4 1.93 Å | 5.6 |
| 5 | C1-C2-C3-O4 114°; C2-C3-O4-C5 77°; C3-O4-C5-C6 -170°; O4-C5-C6-C7 13°; C6-C7-O8-H22 -3°; hydrogen bond O8-H···O4 1.84 Å | 11.6 |

C=C[C@@H](OC/C=C/O)c1cccs1:

| conformer | shape | relative energy (kJ/mol) |
| --- | --- | --- |
| 1 | C1-C2-C3-O4 -137°; C2-C3-O4-C5 -170°; C3-O4-C5-C6 66°; O4-C5-C6-C7 -116°; C6-C7-O8-H22 1° | 0.0 |
| 2 | C1-C2-C3-O4 1°; C2-C3-O4-C5 -169°; C3-O4-C5-C6 -173°; O4-C5-C6-C7 -114°; C6-C7-O8-H22 -2° | 3.9 |
| 3 | C1-C2-C3-O4 125°; C2-C3-O4-C5 -171°; C3-O4-C5-C6 -180°; O4-C5-C6-C7 114°; C6-C7-O8-H22 2° | 5.2 |
| 4 | C1-C2-C3-O4 -2°; C2-C3-O4-C5 -174°; C3-O4-C5-C6 171°; O4-C5-C6-C7 114°; C6-C7-O8-H22 0° | 6.2 |
| 5 | C1-C2-C3-O4 3°; C2-C3-O4-C5 -150°; C3-O4-C5-C6 -62°; O4-C5-C6-C7 120°; C6-C7-O8-H22 4° | 7.0 |

C=C[C@@H](OC/C=C\OC(C)=O)C(=O)O:

| conformer | shape | relative energy (kJ/mol) |
| --- | --- | --- |
| 1 | C1-C2-C3-O4 114°; C2-C3-O4-C5 -90°; C3-O4-C5-C6 -168°; O4-C5-C6-C7 55°; C6-C7-O8-C9 174°; hydrogen bond O14-H···O4 1.87 Å | 0.0 |
| 2 | C1-C2-C3-O4 -1°; C2-C3-O4-C5 -167°; C3-O4-C5-C6 175°; O4-C5-C6-C7 125°; C6-C7-O8-C9 -176° | 0.5 |
| 3 | C1-C2-C3-O4 4°; C2-C3-O4-C5 -111°; C3-O4-C5-C6 72°; O4-C5-C6-C7 122°; C6-C7-O8-C9 -176°; hydrogen bond O14-H···O4 1.90 Å | 3.0 |
| 4 | C1-C2-C3-O4 -122°; C2-C3-O4-C5 -167°; C3-O4-C5-C6 180°; O4-C5-C6-C7 -127°; C6-C7-O8-C9 174° | 7.5 |
| 5 | C1-C2-C3-O4 -119°; C2-C3-O4-C5 -168°; C3-O4-C5-C6 176°; O4-C5-C6-C7 127°; C6-C7-O8-C9 -173° | 7.5 |

C=C[C@@H](OC/C=C/OC(C)=O)C(C)=O:

| conformer | shape | relative energy (kJ/mol) |
| --- | --- | --- |
| 1 | C1-C2-C3-O4 -10°; C2-C3-O4-C5 -82°; C3-O4-C5-C6 171°; O4-C5-C6-C7 -5°; C6-C7-O8-C9 174° | 0.0 |
| 2 | C1-C2-C3-O4 117°; C2-C3-O4-C5 -69°; C3-O4-C5-C6 -173°; O4-C5-C6-C7 3°; C6-C7-O8-C9 -179° | 5.5 |
| 3 | C1-C2-C3-O4 129°; C2-C3-O4-C5 -75°; C3-O4-C5-C6 -82°; O4-C5-C6-C7 -11°; C6-C7-O8-C9 176° | 7.2 |
| 4 | C1-C2-C3-O4 147°; C2-C3-O4-C5 -87°; C3-O4-C5-C6 72°; O4-C5-C6-C7 -119°; C6-C7-O8-C9 -178° | 7.8 |
| 5 | C1-C2-C3-O4 130°; C2-C3-O4-C5 -168°; C3-O4-C5-C6 172°; O4-C5-C6-C7 120°; C6-C7-O8-C9 -175° | 8.7 |

C=C[C@@H](OC/C=C\OC(C)=O)c1ccccc1:

| conformer | shape | relative energy (kJ/mol) |
| --- | --- | --- |
| 1 | C1-C2-C3-O4 -136°; C2-C3-O4-C5 -176°; C3-O4-C5-C6 58°; O4-C5-C6-C7 -122°; C6-C7-O8-C9 151° | 0.0 |
| 2 | C1-C2-C3-O4 -137°; C2-C3-O4-C5 -164°; C3-O4-C5-C6 -86°; O4-C5-C6-C7 120°; C6-C7-O8-C9 -168° | 9.1 |
| 3 | C1-C2-C3-O4 124°; C2-C3-O4-C5 -170°; C3-O4-C5-C6 -178°; O4-C5-C6-C7 124°; C6-C7-O8-C9 -176° | 9.4 |
| 4 | C1-C2-C3-O4 124°; C2-C3-O4-C5 -169°; C3-O4-C5-C6 -178°; O4-C5-C6-C7 130°; C6-C7-O8-C9 -180° | 9.6 |
| 5 | C1-C2-C3-O4 124°; C2-C3-O4-C5 -167°; C3-O4-C5-C6 -86°; O4-C5-C6-C7 120°; C6-C7-O8-C9 -169° | 11.2 |